**Electron affinities of radicals (computed, isolated molecules, 298.15 K, from a machine-learned potential, ±0.5 kcal/mol)**

radical,anion,electron affinity (kcal/mol)
[NH]Cc1cc(C(N)=O)n[nH]1,[NH-]Cc1cc(C(N)=O)n[nH]1,39.7
[NH]C(=O)c1cc(CN)[nH]n1,[NH-]C(=O)c1cc(CN)[nH]n1,63.5
NCC1=CC(C(N)=O)=N[N]1,NCc1cc(C(N)=O)n[n-]1,80.6